## Bonds broken and formed (calculated, isolated molecules, 298.15 K, bond dissociation enthalpies in kJ/mol, machine-learned potential, ±3 kJ/mol)

CC(=O)Oc1cscc1Cc1ccccc1 + chlorine (ClCl) -> hydrogen chloride (Cl) + O=C(CCl)Oc1cscc1Cc1ccccc1: ΔH -99.8 kJ/mol
  broken: H-C in CC(=O)Oc1cscc1Cc1ccccc1 414.3, Cl-Cl in chlorine (ClCl) 242.0
  formed: H-Cl in hydrogen chloride (Cl) 431.1, C-Cl in O=C(CCl)Oc1cscc1Cc1ccccc1 325.0